# Conformers (calculated, isolated molecules, atoms numbered as in the SMILES, hydrogens last, from a machine-learned potential, ±0.4 kJ/mol)

## C#CC[C@H]1C[C@H]1CC

| conformer | shape | relative energy (kJ/mol) |
| --- | --- | --- |
| 1 | C2-C3-C4-C5 -162°; C5-C6-C7-C8 158° | 0.00 |
| 2 | C2-C3-C4-C5 -151°; C5-C6-C7-C8 -84° | 0.42 |
| 3 | C2-C3-C4-C5 84°; C5-C6-C7-C8 154° | 1.54 |
| 4 | C2-C3-C4-C5 85°; C5-C6-C7-C8 -85° | 2.16 |
| 5 | C2-C3-C4-C5 88°; C5-C6-C7-C8 -88° | 2.22 |

## C#C[C@H](C=C)C[C@@H](C=C)C1CCC1

| conformer | shape | relative energy (kJ/mol) |
| --- | --- | --- |
| 1 | C2-C3-C4-C5 -3°; C2-C3-C6-C7 -58°; C3-C6-C7-C8 174°; C6-C7-C8-C9 -120°; C6-C7-C10-C11 179° | 0.00 |
| 2 | C2-C3-C4-C5 123°; C2-C3-C6-C7 -57°; C3-C6-C7-C8 173°; C6-C7-C8-C9 -120°; C6-C7-C10-C11 74° | 1.21 |
| 3 | C2-C3-C4-C5 3°; C2-C3-C6-C7 66°; C3-C6-C7-C8 92°; C6-C7-C8-C9 -126°; C6-C7-C10-C11 170° | 3.83 |
| 4 | C2-C3-C4-C5 -10°; C2-C3-C6-C7 -176°; C3-C6-C7-C8 66°; C6-C7-C8-C9 16°; C6-C7-C10-C11 171° | 3.85 |
| 5 | C2-C3-C4-C5 122°; C2-C3-C6-C7 -79°; C3-C6-C7-C8 62°; C6-C7-C8-C9 -129°; C6-C7-C10-C11 170° | 6.16 |

## CC(=O)OCc1ccc(C(F)(F)F)cc1

| conformer | shape | relative energy (kJ/mol) |
| --- | --- | --- |
| 1 | C1-C2-O4-C5 177°; C2-O4-C5-C6 -85°; O4-C5-C6-C7 -83°; C8-C9-C10-F11 32° | 0.00 |
| 2 | C1-C2-O4-C5 177°; C2-O4-C5-C6 -85°; O4-C5-C6-C7 96°; C8-C9-C10-F11 -90° | 0.02 |
| 3 | C1-C2-O4-C5 -180°; C2-O4-C5-C6 179°; O4-C5-C6-C7 -90°; C8-C9-C10-F11 151° | 3.61 |
| 4 | C1-C2-O4-C5 -180°; C2-O4-C5-C6 -178°; O4-C5-C6-C7 149°; C8-C9-C10-F11 -46° | 3.61 |
| 5 | C1-C2-O4-C5 -180°; C2-O4-C5-C6 179°; O4-C5-C6-C7 -90°; C8-C9-C10-F11 -150° | 3.69 |